## Heats of reaction, computed (gas phase, 298.15 K, machine-learned potential, ±0.7 kcal/mol)

| reaction | type | ΔH (kcal/mol) | Gibbs energy of reaction (kcal/mol) |
| --- | --- | --- | --- |
| NC1COC(P(=O)(O)O)C1 + chlorine (ClCl) = NC1COC(P(=O)(O)O)C1Cl + hydrogen chloride (Cl) | chlorination of a saturated carbon | -25.8 | -26.3 |
| NCC1CC(C(F)(F)F)CO1 + chlorine (ClCl) = NCC1CC(C(F)(F)F)C(Cl)O1 + hydrogen chloride (Cl) | chlorination of a saturated carbon | -33.0 | -32.3 |
| NCC1CC(C2CC2)CO1 + methane (C) = CC1CC(C2CC2)CO1 + methylamine (CN) | exchange of groups with methane | 5.8 | 3.6 |
| NCC1CC(C=O)CO1 + methane (C) = formaldehyde (C=O) + CC1COC(CN)C1 | exchange of groups with methane | 10.9 | 9.2 |
| NCC1CC(Cc2ccccc2)CO1 + nitric acid (O[N+](=O)[O-]) = NCC1CC(Cc2ccccc2[N+](=O)[O-])CO1 + water (O) | nitration of the aromatic ring with nitric acid | -28.2 | -26.6 |
| NCC1CC(Cl)CO1 + chlorine (ClCl) = NCC1CC(Cl)C(Cl)O1 + hydrogen chloride (Cl) | chlorination of a saturated carbon | -34.0 | -33.3 |